Calculated positions (Å), relaxed molecules. Atoms in the order of the SMILES, hydrogens last

19
C9H7F3
C 1.31 2.63 -1.99
C 1.45 2.03 -0.81
C 0.67 0.89 -0.31
C 0.83 0.49 1.02
C 0.11 -0.57 1.55
C -0.79 -1.25 0.74
C -1.53 -2.43 1.29
F -2.68 -2.65 0.64
F -1.83 -2.27 2.59
F -0.81 -3.56 1.20
C -0.96 -0.88 -0.59
C -0.23 0.18 -1.11
H 1.93 3.47 -2.26
H 0.57 2.31 -2.72
H 2.20 2.41 -0.12
H 1.53 1.03 1.65
H 0.24 -0.86 2.58
H -1.65 -1.42 -1.21
H -0.37 0.46 -2.14

Bonds of each atom but hydrogen, with their lengths:
C1: C2 1.33, H13 1.08, H14 1.09
C2: C1 1.33, C3 1.47, H15 1.09
C3: C2 1.47, C4 1.40, C12 1.40
C4: C3 1.40, C5 1.39, H16 1.09
C5: C4 1.39, C6 1.39, H17 1.08
C6: C5 1.39, C7 1.50, C11 1.39
C7: C6 1.50, F8 1.34, F9 1.34, F10 1.34
F8: C7 1.34
F9: C7 1.34
F10: C7 1.34
C11: C6 1.39, C12 1.39, H18 1.07
C12: C3 1.40, C11 1.39, H19 1.08

Double bond: C1=C2
Aromatic bonds: C3:C4, C3:C12, C4:C5, C5:C6, C6:C11, C11:C12

SMILES: C=Cc1ccc(C(F)(F)F)cc1


29
C13H15N
C 2.11 1.38 2.89
C 2.16 1.30 1.56
C 1.45 2.24 0.63
C 0.37 1.54 -0.19
C -0.75 0.94 0.67
C -1.40 1.99 1.45
N -1.91 2.83 2.06
C -1.80 0.19 -0.17
C -1.21 -1.01 -0.86
C -0.88 -2.15 -0.11
C -0.30 -3.26 -0.72
C -0.06 -3.25 -2.09
C -0.39 -2.13 -2.84
C -0.96 -1.02 -2.23
H 1.55 2.17 3.39
H 2.64 0.67 3.52
H 2.73 0.50 1.10
H 2.17 2.69 -0.05
H 1.00 3.06 1.21
H -0.06 2.24 -0.90
H 0.82 0.73 -0.77
H -0.30 0.24 1.38
H -2.22 0.88 -0.91
H -2.61 -0.12 0.48
H -1.07 -2.16 0.95
H -0.06 -4.13 -0.13
H 0.39 -4.11 -2.57
H -0.20 -2.11 -3.91
H -1.22 -0.15 -2.82

Bonds of each atom but hydrogen, with their lengths:
C1: C2 1.33, H15 1.09, H16 1.09
C2: C1 1.33, C3 1.50, H17 1.08
C3: C2 1.50, C4 1.53, H18 1.09, H19 1.10
C4: C3 1.53, C5 1.53, H20 1.09, H21 1.09
C5: C4 1.53, C6 1.46, C8 1.54, H22 1.09
C6: C5 1.46, N7 1.16
N7: C6 1.16
C8: C5 1.54, C9 1.50, H23 1.10, H24 1.08
C9: C8 1.50, C10 1.40, C14 1.39
C10: C9 1.40, C11 1.39, H25 1.08
C11: C10 1.39, C12 1.39, H26 1.08
C12: C11 1.39, C13 1.39, H27 1.08
C13: C12 1.39, C14 1.39, H28 1.09
C14: C9 1.39, C13 1.39, H29 1.08

Double bond: C1=C2
Triple bond: C6#N7
Aromatic bonds: C9:C10, C9:C14, C10:C11, C11:C12, C12:C13, C13:C14

SMILES: C=CCC[C@@H](C#N)Cc1ccccc1